# Computed reaction enthalpies from bond strengths (gas phase, 298.15 K, bond dissociation enthalpies in kJ/mol, ±1.8 kJ/mol)

C=CC1C2CC12 + Cl (hydrogen chloride) → C=CCl (vinyl chloride) + C1C2CC12; broken C-C in C=CC1C2CC12 423.7, Cl-H in Cl (hydrogen chloride) 431.1; formed C-Cl in C=CCl (vinyl chloride) 396.0, C-H in C1C2CC12 421.0; ΔH 854.8 - 817.0 = 37.8 kJ/mol